# Geometry (computed, isolated molecules, Å, at the energy minimum)

31
C12H15NO3
C 0.411 -1.694 2.264
H 0.138 -2.660 2.702
H 0.940 2.563 3.183
O -0.376 -1.446 1.110
H -2.215 2.246 -1.705
H -0.555 1.297 -0.112
C 1.482 -0.391 -0.644
H 1.472 -1.710 2.006
H 0.914 1.504 4.609
H 2.493 -0.279 -1.031
N -3.127 2.183 -5.060
H -0.369 0.074 -4.901
H 0.108 -3.232 0.190
C 0.149 -0.591 3.251
O 0.713 0.602 2.755
C -0.401 0.341 -3.855
C 0.042 -2.161 -0.013
C -1.387 1.219 -3.397
H -0.931 -0.470 3.393
H -0.597 1.866 3.745
H -0.709 -1.958 -0.777
H 1.290 -0.855 -3.308
H 1.408 0.131 0.311
H 0.598 -0.852 4.217
C 0.476 1.685 3.623
C -1.443 1.573 -2.049
C 0.527 -0.171 -2.962
C -0.511 1.048 -1.164
C 0.483 0.181 -1.612
O 1.325 -1.797 -0.451
C -2.349 1.753 -4.317

Structure: COCCOCOCc1ccc(C#N)cc1